Electron affinities of radicals, computed (gas phase, 298.15 K, from a machine-learned potential, ±1.8 kJ/mol)

radical	anion	electron affinity (kJ/mol)
[NH]c1csc(S)n1	[NH-]c1csc(S)n1	159
Nc1csc([S])n1	Nc1csc([S-])n1	243